**Calculated electron affinities of radicals (gas phase, 298.15 K, machine-learned potential, ±0.5 kcal/mol)**

radical	anion	electron affinity (kcal/mol)
N[C]1CC(Br)OC1=O	N[C-]1CC(Br)OC1=O	38.6
NC(=O)[C]1CC(c2ccccc2)C(=O)O1	NC(=O)[C-]1CC(c2ccccc2)C(=O)O1	41.4
[NH]C1CC(Br)OC1=O	[NH-]C1CC(Br)OC1=O	42.7
NC1C[C](Br)C(=O)O1	NC1C[C-](Br)C(=O)O1	48.8
NC(=O)C1C[C](c2ccccc2)C(=O)O1	NC(=O)C1C[C-](c2ccccc2)C(=O)O1	54.1
[NH]C(=O)C1CC(c2ccccc2)C(=O)O1	[NH-]C(=O)C1CC(c2ccccc2)C(=O)O1	82.1